## Bonds broken and formed (calculated, gas phase, 298.15 K, bond dissociation enthalpies in kcal/mol, ±0.5 kcal/mol)

O=CCSCCO + OO (hydrogen peroxide) -> O=CCSCO + OCO; broken C-C in O=CCSCCO 81.6, O-O in OO (hydrogen peroxide) 50.1; formed C-O in O=CCSCO 88.9, C-O in OCO 98.7; ΔH 131.7 - 187.6 = -55.9 kcal/mol